## Electron affinities of radicals (computed, gas phase, 298.15 K, machine-learned potential, ±2 kJ/mol)

radical: anion | electron affinity (kJ/mol)
[NH]c1ccc(C2CCCC2=O)cc1: [NH-]c1ccc(C2CCCC2=O)cc1 | 170.5
Nc1ccc([C]2CCCC2=O)cc1: Nc1ccc([C-]2CCCC2=O)cc1 | 168.1
Nc1ccc(C2CC[CH]C2=O)cc1: Nc1ccc(C2CC[CH-]C2=O)cc1 | 176.5